Calculated positions (nm), relaxed molecules. Atoms in the order of the SMILES, hydrogens last

## Nc1ccc(NC(=S)Nc2ccco2)cc1

atom x y z
N1 -0.1591 0.4343 0.0863
C2 -0.1346 0.2983 0.1013
C3 -0.2390 0.2059 0.0921
C4 -0.2155 0.0708 0.1122
C5 -0.0878 0.0252 0.1443
N6 -0.0645 -0.1132 0.1669
C7 0.0040 -0.1978 0.0850
S8 0.0258 -0.3569 0.1268
N9 0.0489 -0.1394 -0.0289
C10 0.1240 -0.1963 -0.1303
C11 0.1793 -0.3173 -0.1571
C12 0.2456 -0.3004 -0.2836
C13 0.2251 -0.1728 -0.3224
O14 0.1500 -0.1065 -0.2287
C15 0.0164 0.1171 0.1546
C16 -0.0064 0.2521 0.1323
H17 -0.2400 0.4573 0.0311
H18 -0.0791 0.4896 0.0609
H19 -0.3389 0.2403 0.0687
H20 -0.2963 -0.0006 0.1033
H21 -0.1029 -0.1580 0.2484
H22 0.0260 -0.0422 -0.0438
H23 0.1731 -0.4046 -0.0954
H24 0.3010 -0.3751 -0.3374
H25 0.2543 -0.1149 -0.4079
H26 0.1155 0.0823 0.1803
H27 0.0752 0.3225 0.1411

Bonds of each atom but hydrogen, with their lengths:
N1: C2 0.1390, H17 0.1006, H18 0.1005
C2: N1 0.1390, C3 0.1397, C16 0.1398
C3: C2 0.1397, C4 0.1386, H19 0.1082
C4: C3 0.1386, C5 0.1393, H20 0.1082
C5: C4 0.1393, N6 0.1422, C15 0.1393
N6: C5 0.1422, C7 0.1362, H21 0.1006
C7: N6 0.1362, S8 0.1659, N9 0.1356
S8: C7 0.1659
N9: C7 0.1356, C10 0.1384, H22 0.1010
C10: N9 0.1384, C11 0.1357, O14 0.1357
C11: C10 0.1357, C12 0.1438, H23 0.1071
C12: C11 0.1438, C13 0.1349, H24 0.1074
C13: C12 0.1349, O14 0.1372, H25 0.1073
O14: C10 0.1357, C13 0.1372
C15: C5 0.1393, C16 0.1387, H26 0.1081
C16: C2 0.1398, C15 0.1387, H27 0.1081

## C#CCc1cccc(C(=O)OO)c1

atom x y z
C1 -0.2236 0.2306 0.3187
C2 -0.1755 0.2142 0.2095
C3 -0.1169 0.1941 0.0774
C4 -0.0474 0.0608 0.0584
C5 -0.0370 -0.0336 0.1601
C6 0.0282 -0.1547 0.1382
C7 0.0837 -0.1829 0.0143
C8 0.0731 -0.0887 -0.0880
C9 0.1333 -0.1226 -0.2187
O10 0.1939 -0.2239 -0.2450
O11 0.1134 -0.0260 -0.3106
O12 0.1736 -0.0630 -0.4354
C13 0.0079 0.0323 -0.0662
H14 -0.2666 0.2461 0.4145
H15 -0.0456 0.2743 0.0580
H16 -0.1955 0.2041 0.0022
H17 -0.0801 -0.0119 0.2568
H18 0.0355 -0.2270 0.2182
H19 0.1348 -0.2760 -0.0049
H20 0.2105 -0.1507 -0.4111
H21 0.0004 0.1045 -0.1464

Bonds of each atom but hydrogen, with their lengths:
C1: C2 0.1204, H14 0.1061
C2: C1 0.1204, C3 0.1459
C3: C2 0.1459, C4 0.1515, H15 0.1091, H16 0.1092
C4: C3 0.1515, C5 0.1391, C13 0.1393
C5: C4 0.1391, C6 0.1393, H17 0.1081
C6: C5 0.1393, C7 0.1387, H18 0.1081
C7: C6 0.1387, C8 0.1395, H19 0.1079
C8: C7 0.1395, C9 0.1478, C13 0.1392
C9: C8 0.1478, O10 0.1209, O11 0.1348
O10: C9 0.1209
O11: C9 0.1348, O12 0.1434
O12: O11 0.1434, H20 0.0982
C13: C4 0.1393, C8 0.1392, H21 0.1082